Bond dissociation enthalpies (computed, isolated molecules, 298.15 K, some bonds left out, ±1.9 kJ/mol)

**CC(=O)CCCC=O**

bond: radicals formed; bond dissociation enthalpy (kJ/mol)
C-C: [CH3] + O=[C]CCCC=O; 355.1
C-C: C[C]=O + [CH2]CCC=O; 354.3
C-C: [CH2]C(C)=O + [CH2]CC=O; 354.8
C-C: [CH2]CC(C)=O + [CH2]C=O; 350.1
C-C: [CH2]CCC(C)=O + [CH]=O; 354.5
C-H: [CH2]C(=O)CCCC=O + [H]; 403.3
C-H: CC(=O)[CH]CCC=O + [H]; 385.0
C-H: CC(=O)C[CH]CC=O + [H]; 417.0
C-H: CC(=O)CC[CH]C=O + [H]; 379.6
C-H: CC(=O)CCC[C]=O + [H]; 374.0

**CC(=O)NCCC=O**

C-C: [CH3] + O=[C]NCCC=O; 371.5
C-N: C[C]=O + [NH]CCC=O; 410.9
C-N: CC([NH])=O + [CH2]CC=O; 408.0
C-C: [CH2]NC(C)=O + [CH2]C=O; 329.3
C-C: [CH2]CNC(C)=O + [CH]=O; 361.3
C-H: [CH2]C(=O)NCCC=O + [H]; 411.7
C-H: CC(=O)N[CH]CC=O + [H]; 393.4
C-H: CC(=O)NC[CH]C=O + [H]; 391.3
C-H: CC(=O)NCC[C]=O + [H]; 376.3

**CC(=O)OC(C=O)CN**

C-C: [CH3] + NCC(C=O)O[C]=O; 398.6
C-O: C[C]=O + NCC([O])C=O; 414.6
C-O: CC([O])=O + NC[CH]C=O; 334.1
C-C: CC(=O)O[CH]CN + [CH]=O; 344.3
C-C: CC(=O)O[CH]C=O + [CH2]N; 306.8
C-N: [CH2]C(C=O)OC(C)=O + [NH2]; 364.4
C-H: [CH2]C(=O)OC(C=O)CN + [H]; 412.4
C-H: CC(=O)O[C](C=O)CN + [H]; 372.8
C-H: CC(=O)OC([C]=O)CN + [H]; 376.4
C-H: CC(=O)OC([CH]N)C=O + [H]; 380.5
N-H: CC(=O)OC(C=O)C[NH] + [H]; 423.7

**CC(C)C(C)C=O**

C-C: [CH3] + C[CH]C(C)C=O; 365.9
C-C: C[CH]C + C[CH]C=O; 319.1
C-C: CC(C)[CH]C=O + [CH3]; 331.7
C-C: C[CH]C(C)C + [CH]=O; 342.3
C-H: [CH2]C(C)C(C)C=O + [H]; 424.6
C-H: C[C](C)C(C)C=O + [H]; 403.1
C-H: C[C](C=O)C(C)C + [H]; 360.9
C-H: [CH2]C(C=O)C(C)C + [H]; 422.4
C-H: CC(C)C(C)[C]=O + [H]; 371.4